**Isomers (computed, isolated molecules, 298.15 K, machine-learned potential, ±0.01 eV)**

**C13H12O3**

isomer,enthalpy above the lowest of these (eV)
C#CC(=O)/C=C/[C@H](O)c1ccc(OC)cc1,0.000
C#CC(=O)/C=C\[C@H](O)c1ccc(OC)cc1,0.099

**C9H19NP2**

isomer,enthalpy above the lowest of these (eV)
C=C[C@H](N/C=C\P(C)C)P(C)C,0.000
C=C[C@H](N/C=C/P(C)C)P(C)C,0.005